## Calculated conformers (isolated molecules, atoms numbered as in the SMILES, hydrogens last, from a machine-learned potential, ±0.4 kJ/mol)

### CO/C(CN)=N\C[N+](=O)[O-]

conformer,shape,energy above the lowest (kJ/mol)
1,C1-O2-C3-C4 11°; O2-C3-C4-N5 179°; C3-C4-N5-H16 -57°; C3-N6-C7-N8 69°; N6-C7-N8-O9 2°,0.00
2,C1-O2-C3-C4 16°; O2-C3-C4-N5 65°; C3-C4-N5-H16 -177°; C3-N6-C7-N8 69°; N6-C7-N8-O9 -179°,2.26
3,C1-O2-C3-C4 4°; O2-C3-C4-N5 72°; C3-C4-N5-H16 176°; C3-N6-C7-N8 -71°; N6-C7-N8-O9 177°,2.29
4,C1-O2-C3-C4 1°; O2-C3-C4-N5 179°; C3-C4-N5-H16 57°; C3-N6-C7-N8 179°; N6-C7-N8-O9 -91°,3.54

### C[S@@](=O)[C@@H](Cl)C[Si](C)(C)C

conformer,shape,energy above the lowest (kJ/mol)
1,C1-S2-C4-Cl5 69°; S2-C4-C6-Si7 174°; C4-C6-Si7-C8 84°,0.00
2,C1-S2-C4-Cl5 68°; S2-C4-C6-Si7 74°; C4-C6-Si7-C8 28°,1.40
3,C1-S2-C4-Cl5 74°; S2-C4-C6-Si7 -65°; C4-C6-Si7-C8 171°,5.43
4,C1-S2-C4-Cl5 -58°; S2-C4-C6-Si7 168°; C4-C6-Si7-C8 -155°,8.18